Calculated proton affinities (isolated molecules, 298.15 K, ±2 kJ/mol)

CC(=O)Cc1nnno1

ion formed: atom | proton affinity (kJ/mol)
- CC(=O)Cc1[nH+]nno1: N | 845
- CC(=[OH+])Cc1nnno1: O | 822
- CC(=O)Cc1n[nH+]no1: N | 788
- CC(=O)Cc1nn[nH+]o1: N | 745

CC(=O)Cn1cccn1

- CC(=O)Cn1ccc[nH+]1: N | 929

CC(=O)N(B(O)O)C1(P(C)C)NCCC2(S(C)(=O)=O)CNCNC12

- CC(=O)N(B(O)O)C1([PH+](C)C)NCCC2(S(C)(=O)=O)CNCNC12: P | 970
- CC(=O)N(B(O)O)C1(P(C)C)NCCC2(S(C)(=O)=O)CNC[NH2+]C12: N | 961
- CC(=O)N(B(O)O)C1(P(C)C)[NH2+]CCC2(S(C)(=O)=O)CNCNC12: N | 958
- CC(=O)N(B(O)O)C1(P(C)C)NCCC2(S(C)(=O)=O)C[NH2+]CNC12: N | 945
- CC(=[OH+])N(B(O)O)C1(P(C)C)NCCC2(S(C)(=O)=O)CNCNC12: O | 901
- CC(=O)N(B(O)O)C1(P(C)C)NCCC2(S(C)(=O)=[OH+])CNCNC12: O | 827